**Computed bonds broken and formed (gas phase, 298.15 K, bond dissociation enthalpies in kJ/mol, ±2 kJ/mol)**

NCc1cnccc1F + chlorine, ClCl → NCc1c(F)ccnc1Cl + hydrogen chloride, Cl: ΔH -127 kJ/mol
  broken: C-H in NCc1cnccc1F 450, Cl-Cl in chlorine, ClCl 242
  formed: C-Cl in NCc1c(F)ccnc1Cl 388, H-Cl in hydrogen chloride, Cl 431